Electron affinities of radicals (computed, gas phase, 298.15 K, ±0.02 eV)

radical: anion, electron affinity (eV)
[CH2]S(=O)CCBr: [CH2-]S(=O)CCBr, 2.094
[CH2]S(=O)(=O)c1csc(S(C)(=O)=O)n1: [CH2-]S(=O)(=O)c1csc(S(C)(=O)=O)n1, 2.836
O=[N+]([O-])C([S])c1ccccc1: O=[N+]([O-])C([S-])c1ccccc1, 3.035
[CH2]S(=O)(=O)c1nc(S(C)(=O)=O)cs1: [CH2-]S(=O)(=O)c1nc(S(C)(=O)=O)cs1, 3.104
[CH2]C(=O)C(=O)C(=O)C(F)(F)F: [CH2-]C(=O)C(=O)C(=O)C(F)(F)F, 3.232